## Computed conformers (gas phase, atoms numbered as in the SMILES, hydrogens last, ±0.1 kcal/mol)

### CC(C)[C@H]1C[C@H](CCc2nnn[nH]2)[C@H](C(=O)[C@H]2COC[C@H](N)C2)C1

conformer	shape	energy above the lowest (kcal/mol)
1	C1-C2-C4-C5 178°; C5-C6-C7-C8 -55°; C6-C7-C8-C9 -155°; C7-C8-C9-N10 -97°; C6-C14-C15-O16 -86°; C15 on C17 equatorial; N22 on C21 axial; hydrogen bond N13-H···O16 2.13 Å	0.00
2	C1-C2-C4-C5 -67°; C5-C6-C7-C8 74°; C6-C7-C8-C9 64°; C7-C8-C9-N10 39°; C6-C14-C15-O16 -84°; C15 on C17 equatorial; N22 on C21 axial	1.47
3	C1-C2-C4-C5 178°; C5-C6-C7-C8 169°; C6-C7-C8-C9 -65°; C7-C8-C9-N10 -34°; C6-C14-C15-O16 -84°; C15 on C17 equatorial; N22 on C21 axial	1.59
4	C1-C2-C4-C5 177°; C5-C6-C7-C8 77°; C6-C7-C8-C9 179°; C7-C8-C9-N10 121°; C6-C14-C15-O16 3°; C15 on C17 equatorial; N22 on C21 axial	2.00
5	C1-C2-C4-C5 62°; C5-C6-C7-C8 -54°; C6-C7-C8-C9 -105°; C7-C8-C9-N10 -63°; C6-C14-C15-O16 -41°; C15 on C17 equatorial; N22 on C21 axial; hydrogen bond N13-H···O16 2.19 Å	3.76

### CC(C)[C@H]1C[C@H](CCc2nnn[nH]2)[C@H](C(=O)[C@@H]2COC[C@H](N)C2)C1

conformer	shape	energy above the lowest (kcal/mol)
1	C1-C2-C4-C5 54°; C5-C6-C7-C8 88°; C6-C7-C8-C9 69°; C7-C8-C9-N10 -171°; C6-C14-C15-O16 15°; C15 on C17 equatorial; N22 on C21 equatorial; hydrogen bond N13-H···O16 1.89 Å	0.00
2	C1-C2-C4-C5 168°; C5-C6-C7-C8 88°; C6-C7-C8-C9 68°; C7-C8-C9-N10 -169°; C6-C14-C15-O16 10°; C15 on C17 equatorial; N22 on C21 equatorial; hydrogen bond N13-H···O16 1.89 Å	0.44
3	C1-C2-C4-C5 55°; C5-C6-C7-C8 67°; C6-C7-C8-C9 63°; C7-C8-C9-N10 34°; C6-C14-C15-O16 -86°; C15 on C17 equatorial; N22 on C21 equatorial	4.00
4	C1-C2-C4-C5 56°; C5-C6-C7-C8 -60°; C6-C7-C8-C9 83°; C7-C8-C9-N10 19°; C6-C14-C15-O16 -104°; C15 on C17 equatorial; N22 on C21 equatorial	4.17
5	C1-C2-C4-C5 176°; C5-C6-C7-C8 164°; C6-C7-C8-C9 166°; C7-C8-C9-N10 -108°; C6-C14-C15-O16 -47°; C15 on C17 equatorial; N22 on C21 equatorial	4.68